Conformers, computed (gas phase, atoms numbered as in the SMILES, hydrogens last, machine-learned potential, ±0.1 kcal/mol):

NC/C(=C/B(O)O)C1CC1

conformer	shape	ΔE (kcal/mol)
1	H11-N1-C2-C3 -66°; N1-C2-C3-C4 110°; C3-C4-B5-O6 20°; C4-B5-O6-H16 1°; C4-B5-O7-H17 -178°	0.00
2	H11-N1-C2-C3 172°; N1-C2-C3-C4 117°; C3-C4-B5-O6 11°; C4-B5-O6-H16 -5°; C4-B5-O7-H17 -178°	0.60
3	H11-N1-C2-C3 -66°; N1-C2-C3-C4 117°; C3-C4-B5-O6 -3°; C4-B5-O6-H16 -180°; C4-B5-O7-H17 0°	1.22

NC/C(=C\B(O)O)C1CC1

conformer	shape	ΔE (kcal/mol)
1	H11-N1-C2-C3 54°; N1-C2-C3-C4 66°; C3-C4-B5-O6 -26°; C4-B5-O6-H16 -4°; C4-B5-O7-H17 179°; hydrogen bond O6-H···N1 1.81 Å	0.00
2	H11-N1-C2-C3 55°; N1-C2-C3-C4 67°; C3-C4-B5-O6 -28°; C4-B5-O6-H16 -4°; C4-B5-O7-H17 -2°; hydrogen bond O6-H···N1 1.83 Å	2.46
3	H11-N1-C2-C3 71°; N1-C2-C3-C4 -87°; C3-C4-B5-O6 13°; C4-B5-O6-H16 180°; C4-B5-O7-H17 2°	3.79

NC/C(=C/C(F)(F)F)C1CC1

conformer	shape	ΔE (kcal/mol)
1	H12-N1-C2-C3 67°; N1-C2-C3-C4 -118°; C3-C4-C5-F6 68°; C2-C3-C9-C10 8°	0.00
2	H12-N1-C2-C3 -72°; N1-C2-C3-C4 -7°; C3-C4-C5-F6 -35°; C2-C3-C9-C10 132°	0.50
3	H12-N1-C2-C3 57°; N1-C2-C3-C4 -122°; C3-C4-C5-F6 -35°; C2-C3-C9-C10 122°	0.87
4	H12-N1-C2-C3 166°; N1-C2-C3-C4 -5°; C3-C4-C5-F6 -86°; C2-C3-C9-C10 -64°	0.96
5	H12-N1-C2-C3 57°; N1-C2-C3-C4 -113°; C3-C4-C5-F6 159°; C2-C3-C9-C10 -76°	2.09

NC/C(=C\C(F)(F)F)C1CC1

conformer	shape	ΔE (kcal/mol)
1	H12-N1-C2-C3 -170°; N1-C2-C3-C4 -108°; C3-C4-C5-F6 173°; C2-C3-C9-C10 94°	0.00
2	H12-N1-C2-C3 74°; N1-C2-C3-C4 -99°; C3-C4-C5-F6 -72°; C2-C3-C9-C10 -83°	1.01
3	H12-N1-C2-C3 72°; N1-C2-C3-C4 -105°; C3-C4-C5-F6 -72°; C2-C3-C9-C10 -99°	1.06
4	H12-N1-C2-C3 -70°; N1-C2-C3-C4 32°; C3-C4-C5-F6 163°; C2-C3-C9-C10 -168°	3.62

NC/C(=C/C=O)C1CC1

conformer	shape	ΔE (kcal/mol)
1	H10-N1-C2-C3 67°; N1-C2-C3-C4 -116°; C3-C4-C5-O6 180°; C2-C3-C7-C8 7°	0.00
2	H10-N1-C2-C3 -62°; N1-C2-C3-C4 3°; C3-C4-C5-O6 -178°; C2-C3-C7-C8 -62°	0.24
3	H10-N1-C2-C3 68°; N1-C2-C3-C4 5°; C3-C4-C5-O6 -180°; C2-C3-C7-C8 -132°	0.50
4	H10-N1-C2-C3 172°; N1-C2-C3-C4 121°; C3-C4-C5-O6 179°; C2-C3-C7-C8 -142°	1.76
5	H10-N1-C2-C3 -55°; N1-C2-C3-C4 111°; C3-C4-C5-O6 179°; C2-C3-C7-C8 -146°	2.18

NC/C(=C\C=O)C1CC1

conformer	shape	ΔE (kcal/mol)
1	H10-N1-C2-C3 -52°; N1-C2-C3-C4 -82°; C3-C4-C5-O6 17°; C2-C3-C7-C8 -163°	0.00
2	H10-N1-C2-C3 -53°; N1-C2-C3-C4 -80°; C3-C4-C5-O6 180°; C2-C3-C7-C8 -149°	1.58
3	H10-N1-C2-C3 176°; N1-C2-C3-C4 -131°; C3-C4-C5-O6 -17°; C2-C3-C7-C8 -163°	2.34